# Conformers of CN[C@@H]1Sc2ncsc2CN([C@H](Br)C(F)F)C[C@@H]1N(C)C (computed, gas phase, atoms numbered as in the SMILES, hydrogens last, from a machine-learned potential, ±0.004 eV)

conformer  shape                                                                                                                 energy above the lowest (eV)
1          C1-N2-C3-S4 -58°; C10-N11-C12-Br13 62°; N11-C12-C14-F15 -55°; C17-C18-N19-C20 69°; hydrogen bond N2-H···N11 2.21 Å    0.000
2          C1-N2-C3-S4 -74°; C10-N11-C12-Br13 -73°; N11-C12-C14-F15 61°; C17-C18-N19-C20 -173°; hydrogen bond N2-H···N19 2.25 Å  0.090
3          C1-N2-C3-S4 -60°; C10-N11-C12-Br13 66°; N11-C12-C14-F15 65°; C17-C18-N19-C20 160°; hydrogen bond N2-H···N11 2.18 Å    0.123
4          C1-N2-C3-S4 -68°; C10-N11-C12-Br13 -73°; N11-C12-C14-F15 61°; C17-C18-N19-C20 86°                                     0.131
5          C1-N2-C3-S4 -78°; C10-N11-C12-Br13 83°; N11-C12-C14-F15 -51°; C17-C18-N19-C20 58°                                     0.233